Calculated geometry (isolated molecules, Å, at the energy minimum)

**N#C[C@@H](B(O)O)S(=O)(=O)c1[nH]ncc1O[C@H](N)/C=N/O, C7H10BN5O6S**

Rotational constants (GHz): 0.498, 0.192, 0.180

30
N#C[C@@H](B(O)O)S(=O)(=O)c1[nH]ncc1O[C@H](N)/C=N/O C7H10BN5O6S
N 0.974 3.164 -0.897
H -0.024 -3.858 0.538
O -0.708 -1.891 -4.432
C -1.179 0.704 0.744
H 4.419 2.227 2.527
H 1.236 3.234 3.093
O -0.295 -1.375 -0.082
H -1.508 -1.841 -4.961
N -2.987 0.941 -0.541
O 0.247 0.079 2.822
H -1.644 -2.777 -0.795
C -0.582 -2.551 -0.891
H 0.793 -2.107 -2.603
S -0.051 1.172 1.958
C -1.223 -0.398 -0.095
O 2.186 3.074 3.043
H 1.833 0.571 0.701
H -2.497 2.354 0.840
N 0.190 -3.643 -0.425
H 1.180 -3.457 -0.502
H -2.773 -0.816 -1.665
C 1.467 1.527 1.077
C -2.378 -0.202 -0.877
O -0.541 2.419 2.489
O 3.816 1.790 1.920
N -2.250 1.474 0.420
C -0.246 -2.254 -2.317
C 1.202 2.431 -0.032
B 2.536 2.179 2.101
N -1.194 -2.171 -3.159

**CC(=O)N[C@@H]1CO[C@@H](F)C1, C6H10FNO2**

Rotational constants (GHz): 3.153, 0.711, 0.669

20
CC(=O)N[C@@H]1CO[C@@H](F)C1 C6H10FNO2
C 0.737 0.180 -1.393
O 1.744 1.505 0.267
N -0.483 -0.352 0.705
H 0.891 -1.626 -0.168
O -1.634 -1.845 -0.530
C 1.890 0.137 0.665
C 0.742 -0.557 -0.045
H -3.386 -1.502 1.416
H -2.664 0.026 1.963
H 0.916 2.409 -1.329
H 1.303 -0.365 -2.146
H 1.835 0.096 1.749
H -3.527 -0.064 0.416
C 1.454 1.497 -1.088
F 2.640 1.542 -1.811
C -1.625 -0.998 0.347
H 2.851 -0.254 0.329
H -0.541 0.445 1.315
H -0.274 0.325 -1.761
C -2.870 -0.601 1.098

**CC(=O)N[C@@H]1CO[C@H](F)C1, C6H10FNO2**

Rotational constants (GHz): 2.511, 0.867, 0.766

20
CC(=O)N[C@@H]1CO[C@H](F)C1 C6H10FNO2
C -1.699 -0.342 0.853
H -3.775 -0.756 0.729
F 0.846 0.891 -2.154
H 0.700 -1.228 1.217
C 1.262 0.842 0.899
H 0.487 1.525 1.236
H -0.835 -0.031 -0.978
O 1.943 1.417 -0.237
H 2.558 -1.242 -0.344
C 1.629 -0.825 -0.732
C -3.067 -0.063 0.284
H 1.206 -1.506 -1.464
H 2.809 0.666 -1.893
H -3.100 -0.147 -0.799
O -1.513 -0.526 2.044
H 1.995 0.702 1.693
C 0.687 -0.491 0.420
H -3.360 0.946 0.572
N -0.680 -0.380 -0.048
C 1.908 0.549 -1.299